Enthalpies of isomers, calculated (gas phase, 298.15 K)

**C13H26N2O (±0.011 eV)**

| isomer | ΔH relative to the lowest isomer listed (eV) |
| --- | --- |
| CC(=O)N[C@H]1CC[C@H](N(C)C)[C@@H](C(C)C)C1 | 0.000 |
| CC(=O)N[C@H]1CC[C@H](N(C)C)[C@H](C(C)C)C1 | 0.167 |
| CC(=O)N[C@H]1CC[C@@H](N(C)C)[C@@H](C(C)C)C1 | 0.260 |
| CC(=O)N[C@H]1CC[C@@H](N(C)C)[C@H](C(C)C)C1 | 0.261 |

**C7H14O2 (±0.008 eV)**

| isomer | ΔH relative to the lowest isomer listed (eV) |
| --- | --- |
| C[C@H](O)[C@@H](O)C1CCC1 | 0.000 |
| C[C@H](O)[C@H](O)C1CCC1 | 0.014 |

**C10H12O (±0.02 eV)**

| isomer | ΔH relative to the lowest isomer listed (eV) |
| --- | --- |
| C=C[C@H](O)c1ccc(C)cc1 | 0.000 |
| Cc1ccc([C@H]2C[C@@H]2O)cc1 | 0.272 |
| C=C(C)[C@@H]1C=C[C@H](C=O)C=C1 | 1.036 |
| C1=C[C@H]2C=C([C@@H]3CO3)[C@@H](C1)C2 | 1.668 |
| C#C/C=C/O[C@H](C=C)CC=C | 3.234 |
| C#C[C@H](C=C)OC/C=C/C=C | 3.480 |